**Isomers of C6H9F2N (calculated, gas phase, 298.15 K, ±0.19 kcal/mol)**

{"isomer": "C=CCC/N=C/C(F)F", "delta_h_relative_to_the_lowest_isomer_listed_kcal_per_mol": 0.0}
{"isomer": "C=CCC/N=C\\C(F)F", "delta_h_relative_to_the_lowest_isomer_listed_kcal_per_mol": 4.6}